## Conformers of C=CC[C@](O)(OC)P(C)C (computed, isolated molecules, atoms numbered as in the SMILES, hydrogens last, ±0.4 kJ/mol)

conformer: shape | relative energy (kJ/mol)
1: C1-C2-C3-C4 -106°; C2-C3-C4-O5 56°; C3-C4-O5-H16 -39°; C3-C4-O6-C7 170°; C3-C4-P8-C9 47° | 0.00
2: C1-C2-C3-C4 -123°; C2-C3-C4-O5 -66°; C3-C4-O5-H16 179°; C3-C4-O6-C7 53°; C3-C4-P8-C9 174° | 8.18
3: C1-C2-C3-C4 133°; C2-C3-C4-O5 173°; C3-C4-O5-H16 159°; C3-C4-O6-C7 167°; C3-C4-P8-C9 -32° | 9.18
4: C1-C2-C3-C4 -105°; C2-C3-C4-O5 56°; C3-C4-O5-H16 -36°; C3-C4-O6-C7 145°; C3-C4-P8-C9 -74° | 11.05
5: C1-C2-C3-C4 -123°; C2-C3-C4-O5 59°; C3-C4-O5-H16 163°; C3-C4-O6-C7 164°; C3-C4-P8-C9 -45° | 11.22